Bonds broken and formed, calculated (isolated molecules, 298.15 K, bond dissociation enthalpies in kJ/mol, machine-learned potential, ±3 kJ/mol):

CSC1CCC(C(N)=O)CC1C(C)C + S -> CC(C)S + CSC1CCC(C(N)=O)CC1; broken C-C in CSC1CCC(C(N)=O)CC1C(C)C 353.4, S-H in S 380.5; formed C-S in CC(C)S 308.3, C-H in CSC1CCC(C(N)=O)CC1 412.6; ΔH 733.9 - 720.9 = 13.0 kJ/mol